Calculated positions (Å), relaxed molecules. Atoms in no particular order

23
C8H12O2S
C 0.37 0.46 -0.76
H 1.27 0.95 -0.37
H 1.72 -1.78 -1.55
C -0.89 1.84 0.98
C 0.26 -0.95 -0.16
H -1.76 -2.00 -0.21
H -0.64 1.07 1.72
C -0.84 1.27 -0.42
H 0.46 0.38 -1.84
C 0.22 -3.05 -0.58
H -1.88 2.21 1.21
C -0.81 -1.91 -0.73
O -0.04 3.50 2.41
H 0.17 -0.90 0.92
H -1.00 -1.68 -1.78
H 0.12 -3.55 0.38
H 0.26 -3.81 -1.36
H 0.61 4.22 2.46
O 0.89 3.37 0.37
C 0.09 2.97 1.17
S -2.07 1.49 -1.44
C 1.33 -1.98 -0.55
H 2.17 -2.13 0.13

Bonds of each atom but hydrogen, with their lengths:
C1: H2 1.10, C5 1.54, C8 1.50, H9 1.09
C4: H7 1.10, C8 1.51, H11 1.08, C20 1.51
C5: C1 1.54, C12 1.55, H14 1.08, C22 1.54
C8: C1 1.50, C4 1.51, S21 1.61
C10: C12 1.54, H16 1.09, H17 1.09, C22 1.54
C12: C5 1.55, H6 1.09, C10 1.54, H15 1.09
O13: H18 0.97, C20 1.35
O19: C20 1.20
C20: C4 1.51, O13 1.35, O19 1.20
S21: C8 1.61
C22: H3 1.09, C5 1.54, C10 1.54, H23 1.09

Double bonds: C8=S21, O19=C20

SMILES: O=C(O)CC(=S)CC1CCC1

Atoms in the order of the SMILES: O19, C20, O13, C4, C8, S21, C1, C5, C12, C10, C22

---

19
C8H8O3
H -2.24 1.60 2.20
H -0.44 -0.28 -4.32
H 2.09 -1.28 -0.82
C -0.12 0.43 1.19
C -0.31 -0.76 -3.39
C 1.25 1.19 -0.61
H 0.32 -3.01 -1.18
O -0.63 -0.44 1.86
C 0.05 -1.96 -1.03
H -0.91 1.68 3.37
C 1.16 -1.26 -0.25
H -1.35 3.13 2.43
C -1.28 2.05 2.41
H 1.33 -1.79 0.69
C -0.17 -1.33 -2.33
H -0.87 -1.94 -0.45
O 1.65 2.07 -1.24
C 0.81 0.16 0.10
O -0.35 1.74 1.37

Bonds of each atom but hydrogen, with their lengths:
C4: O8 1.21, C18 1.46, O19 1.34
C5: H2 1.05, C15 1.21
C6: O17 1.15, C18 1.33
O8: C4 1.21
C9: H7 1.09, C11 1.53, C15 1.46, H16 1.09
C11: H3 1.09, C9 1.53, H14 1.09, C18 1.50
C13: H1 1.08, H10 1.09, H12 1.08, O19 1.43
C15: C5 1.21, C9 1.46
O17: C6 1.15
C18: C4 1.46, C6 1.33, C11 1.50
O19: C4 1.34, C13 1.43

Double bonds: C4=O8, C6=O17, C6=C18
Triple bond: C5#C15

SMILES: C#CCCC(=C=O)C(=O)OC

Atoms in the order of the SMILES: C5, C15, C9, C11, C18, C6, O17, C4, O8, O19, C13

---

34
C13H17NO2S
C -0.58 1.39 2.04
H -0.40 2.08 2.86
C 0.73 -1.32 0.12
H 1.73 -1.56 0.49
O -0.65 -0.54 3.75
C 0.83 0.02 -0.58
H -2.02 -3.54 0.91
C -0.05 1.71 -2.08
H 0.02 -2.27 1.90
C -1.68 -1.42 0.94
H 1.98 4.24 -2.38
H -1.65 1.27 1.89
N 1.06 3.85 -2.33
O 1.53 0.01 2.71
C -0.13 0.45 -1.50
C -0.22 -1.36 1.34
H -2.32 -1.35 1.82
H 2.82 2.77 -0.66
H -1.07 -3.81 -1.53
H -2.92 -2.67 -0.31
C 1.99 2.12 -0.90
H -0.95 -0.21 -1.77
C -1.95 -2.72 0.19
H 1.03 -2.67 -1.60
H 2.66 0.56 0.40
H -0.82 2.02 -2.79
H -1.92 -0.57 0.29
H -0.08 1.72 1.13
C 0.31 -2.41 -0.84
H 0.56 3.95 -3.20
C 1.90 0.87 -0.31
S 0.11 -0.14 2.60
C 1.01 2.56 -1.79
C -0.87 -3.03 -0.80

Bonds of each atom but hydrogen, with their lengths:
C1: H2 1.09, H12 1.09, H28 1.09, S32 1.77
C3: H4 1.09, C6 1.52, C16 1.55, C29 1.51
O5: S32 1.44
C6: C3 1.52, C15 1.40, C31 1.39
C8: C15 1.39, H26 1.09, C33 1.39
C10: C16 1.51, H17 1.09, C23 1.52, H27 1.10
N13: H11 1.00, H30 1.01, C33 1.40
O14: S32 1.43
C15: C6 1.40, C8 1.39, H22 1.09
C16: C3 1.55, H9 1.10, C10 1.51, S32 1.78
C21: H18 1.08, C31 1.39, C33 1.40
C23: H7 1.09, C10 1.52, H20 1.09, C34 1.50
C29: C3 1.51, H24 1.08, C34 1.33
C31: C6 1.39, C21 1.39, H25 1.09
S32: C1 1.77, O5 1.44, O14 1.43, C16 1.78
C33: C8 1.39, N13 1.40, C21 1.40
C34: H19 1.09, C23 1.50, C29 1.33

Double bonds: O5=S32, O14=S32, C29=C34
Aromatic bonds: C6:C15, C6:C31, C8:C15, C8:C33, C21:C31, C21:C33

SMILES: CS(=O)(=O)[C@H]1CCC=C[C@H]1c1ccc(N)cc1

Atoms in the order of the SMILES: C1, S32, O14, O5, C16, C10, C23, C34, C29, C3, C6, C15, C8, C33, N13, C21, C31

---

27
C12H13NS
C 0.62 -0.17 0.83
H -0.47 -0.82 -5.50
H 3.94 -1.12 0.39
H 0.39 -1.15 1.27
H -3.41 -0.26 -1.20
H 2.44 0.79 0.06
C -1.53 0.04 -0.31
C -0.07 2.97 3.11
H -0.28 1.93 4.99
N -0.15 0.08 -0.38
S 0.21 2.53 1.48
C 0.30 0.86 1.88
H -1.95 0.39 0.62
C 2.08 -0.14 0.48
C -2.34 -0.33 -1.33
H -0.21 4.00 3.38
C -1.81 -0.79 -2.56
C 2.90 -1.17 0.66
H 2.54 -2.10 1.08
H 0.10 -2.28 -4.70
C 0.11 0.66 3.22
H 0.21 -0.40 -1.19
H -1.51 -2.24 -5.41
C -0.10 1.87 3.93
C -1.33 -1.18 -3.60
C -0.78 -1.65 -4.87
H 0.12 -0.32 3.67

Bonds of each atom but hydrogen, with their lengths:
C1: H4 1.10, N10 1.46, C12 1.51, C14 1.50
C7: N10 1.38, H13 1.08, C15 1.35
C8: S11 1.71, H16 1.07, C24 1.37
N10: C1 1.46, C7 1.38, H22 1.01
S11: C8 1.71, C12 1.72
C12: C1 1.51, S11 1.72, C21 1.37
C14: C1 1.50, H6 1.08, C18 1.33
C15: H5 1.08, C7 1.35, C17 1.42
C17: C15 1.42, C25 1.21
C18: H3 1.08, C14 1.33, H19 1.08
C21: C12 1.37, C24 1.42, H27 1.08
C24: C8 1.37, H9 1.08, C21 1.42
C25: C17 1.21, C26 1.46
C26: H2 1.09, H20 1.10, H23 1.08, C25 1.46

Double bonds: C7=C15, C14=C18
Triple bond: C17#C25
Aromatic bonds: C8:S11, C8:C24, S11:C12, C12:C21, C21:C24

SMILES: C=C[C@H](N/C=C\C#CC)c1cccs1

Atoms in the order of the SMILES: C18, C14, C1, N10, C7, C15, C17, C25, C26, C12, C21, C24, C8, S11